Computed conformers (isolated molecules, atoms numbered as in the SMILES, hydrogens last, machine-learned potential, ±0.1 kcal/mol)

C#CC/C=C/N(C)CC(N)=O

conformer,shape,ΔE (kcal/mol)
1,C2-C3-C4-C5 -3°; C4-C5-N6-C7 -9°; C5-N6-C8-C9 -146°; N6-C8-C9-N10 23°; C8-C9-N10-H22 -2°,0.00
2,C2-C3-C4-C5 -113°; C4-C5-N6-C7 147°; C5-N6-C8-C9 -75°; N6-C8-C9-N10 -26°; C8-C9-N10-H22 17°,0.45
3,C2-C3-C4-C5 123°; C4-C5-N6-C7 145°; C5-N6-C8-C9 -76°; N6-C8-C9-N10 -27°; C8-C9-N10-H22 16°,0.64
4,C2-C3-C4-C5 -114°; C4-C5-N6-C7 2°; C5-N6-C8-C9 -78°; N6-C8-C9-N10 21°; C8-C9-N10-H22 6°,0.74

C#CC/C=C\N(C)CC(N)=O

conformer,shape,ΔE (kcal/mol)
1,C2-C3-C4-C5 -104°; C4-C5-N6-C7 -167°; C5-N6-C8-C9 -147°; N6-C8-C9-N10 20°; C8-C9-N10-H22 -179°,0.00
2,C2-C3-C4-C5 67°; C4-C5-N6-C7 15°; C5-N6-C8-C9 88°; N6-C8-C9-N10 -12°; C8-C9-N10-H22 0°,0.19
3,C2-C3-C4-C5 -139°; C4-C5-N6-C7 168°; C5-N6-C8-C9 145°; N6-C8-C9-N10 -17°; C8-C9-N10-H22 -179°,0.32
4,C2-C3-C4-C5 -47°; C4-C5-N6-C7 -49°; C5-N6-C8-C9 -129°; N6-C8-C9-N10 15°; C8-C9-N10-H22 176°,0.56

C#CC/C=C/N(C)CCC#N

conformer,shape,ΔE (kcal/mol)
1,C2-C3-C4-C5 7°; C4-C5-N6-C7 8°; C5-N6-C8-C9 -72°; N6-C8-C9-C10 179°,0.00
2,C2-C3-C4-C5 -7°; C4-C5-N6-C7 -6°; C5-N6-C8-C9 69°; N6-C8-C9-C10 70°,0.15
3,C2-C3-C4-C5 -3°; C4-C5-N6-C7 -156°; C5-N6-C8-C9 85°; N6-C8-C9-C10 65°,1.30
4,C2-C3-C4-C5 -124°; C4-C5-N6-C7 -160°; C5-N6-C8-C9 -70°; N6-C8-C9-C10 -73°,1.34
5,C2-C3-C4-C5 -116°; C4-C5-N6-C7 160°; C5-N6-C8-C9 71°; N6-C8-C9-C10 71°,1.58

C#CC/C=C\N(C)CCC=C

conformer,shape,ΔE (kcal/mol)
1,C2-C3-C4-C5 -107°; C4-C5-N6-C7 -165°; C5-N6-C8-C9 -156°; N6-C8-C9-C10 57°; C8-C9-C10-C11 113°,0.00
2,C2-C3-C4-C5 100°; C4-C5-N6-C7 165°; C5-N6-C8-C9 -80°; N6-C8-C9-C10 60°; C8-C9-C10-C11 -125°,0.13
3,C2-C3-C4-C5 89°; C4-C5-N6-C7 3°; C5-N6-C8-C9 -78°; N6-C8-C9-C10 -179°; C8-C9-C10-C11 -113°,0.27
4,C2-C3-C4-C5 96°; C4-C5-N6-C7 -8°; C5-N6-C8-C9 -70°; N6-C8-C9-C10 -62°; C8-C9-C10-C11 118°,0.47
5,C2-C3-C4-C5 141°; C4-C5-N6-C7 -5°; C5-N6-C8-C9 77°; N6-C8-C9-C10 -175°; C8-C9-C10-C11 -115°,0.99